# Calculated enthalpies of isomers of C19H24OS (isolated molecules, 298.15 K, from a machine-learned potential, ±0.013 eV)

| isomer | ΔH relative to the lowest isomer listed (eV) |
| --- | --- |
| C=C[C@@H]1CS[C@@H]2C[C@@H]2[C@@H]1CCC[C@H]1Cc2ccccc2O1 | 0.000 |
| C=C[C@@H]1CS[C@H]2C[C@@H]2[C@@H]1CCC[C@@H]1Cc2ccccc2O1 | 0.965 |